## Conformers (computed, gas phase, atoms numbered as in the SMILES, hydrogens last, from a machine-learned potential, ±0.1 kcal/mol)

### CC=C=CC(=O)O

| conformer | shape | relative energy (kcal/mol) |
| --- | --- | --- |
| 1 | C3-C4-C5-O6 179°; C4-C5-O7-H13 180° | 0.00 |
| 2 | C3-C4-C5-O6 -179°; C4-C5-O7-H13 0° | 2.57 |

### CC=C=CC1CC1

| conformer | shape | relative energy (kcal/mol) |
| --- | --- | --- |
| 1 | C3-C4-C5-C6 -146° | 0.00 |
| 2 | C3-C4-C5-C6 -11° | 0.20 |

### CC=C=C[C@H]1CO1

| conformer | shape | relative energy (kcal/mol) |
| --- | --- | --- |
| 1 | C3-C4-C5-C6 151° | 0.00 |
| 2 | C3-C4-C5-C6 152° | 0.05 |
| 3 | C3-C4-C5-C6 24° | 1.44 |
| 4 | C3-C4-C5-C6 26° | 1.52 |

### CC=C=CCCO

| conformer | shape | relative energy (kcal/mol) |
| --- | --- | --- |
| 1 | C3-C4-C5-C6 1°; C4-C5-C6-O7 67°; C5-C6-O7-H17 -67° | 0.00 |
| 2 | C3-C4-C5-C6 -122°; C4-C5-C6-O7 -63°; C5-C6-O7-H17 175° | 1.25 |
| 3 | C3-C4-C5-C6 -117°; C4-C5-C6-O7 -63°; C5-C6-O7-H17 175° | 1.26 |
| 4 | C3-C4-C5-C6 -105°; C4-C5-C6-O7 -60°; C5-C6-O7-H17 70° | 1.27 |
| 5 | C3-C4-C5-C6 -112°; C4-C5-C6-O7 -174°; C5-C6-O7-H17 -65° | 1.40 |

### CC=C=CCN

| conformer | shape | relative energy (kcal/mol) |
| --- | --- | --- |
| 1 | C3-C4-C5-N6 1°; C4-C5-N6-H14 -58° | 0.00 |
| 2 | C3-C4-C5-N6 -115°; C4-C5-N6-H14 54° | 0.51 |
| 3 | C3-C4-C5-N6 -121°; C4-C5-N6-H14 66° | 0.62 |
| 4 | C3-C4-C5-N6 -120°; C4-C5-N6-H14 -59° | 2.24 |

### CC=C=CCO

| conformer | shape | relative energy (kcal/mol) |
| --- | --- | --- |
| 1 | C3-C4-C5-O6 -118°; C4-C5-O6-H14 56° | 0.00 |
| 2 | C3-C4-C5-O6 -119°; C4-C5-O6-H14 56° | 0.04 |
| 3 | C3-C4-C5-O6 -124°; C4-C5-O6-H14 -173° | 1.38 |
| 4 | C3-C4-C5-O6 -125°; C4-C5-O6-H14 -171° | 1.46 |